# Calculated reaction enthalpies from bond strengths (gas phase, 298.15 K, bond dissociation enthalpies in kcal/mol, ±0.5 kcal/mol)

O=CC1CCN(Cl)C1 + hydrogen sulfide, S → O=CS + ClN1CCCC1
Broken: C-C in O=CC1CCN(Cl)C1 80.5, S-H in hydrogen sulfide, S 90.9
Formed: C-S in O=CS 73.9, C-H in ClN1CCCC1 97.9
ΔH = 171.4 - 171.8 = -0.4 kcal/mol